Conformers, computed (isolated molecules, atoms numbered as in the SMILES, hydrogens last, ±0.4 kJ/mol):

CNc1ccc([C@@](N)(Cl)CCO)c(/N=C/[C@@H]2C[C@H]3CCN[C@H]32)c1

| conformer | shape | relative energy (kJ/mol) |
| --- | --- | --- |
| 1 | C1-N2-C3-C4 -165°; C5-C6-C7-N8 130°; C6-C7-N8-H30 48°; C6-C7-C10-C11 180°; C7-C10-C11-O12 178°; hydrogen bond N8-H···N14 2.03 Å | 0.00 |
| 2 | C1-N2-C3-C4 17°; C5-C6-C7-N8 3°; C6-C7-N8-H30 64°; C6-C7-C10-C11 -166°; C7-C10-C11-O12 -62°; hydrogen bond N8-H···O12 2.04 Å | 2.83 |
| 3 | C1-N2-C3-C4 -16°; C5-C6-C7-N8 137°; C6-C7-N8-H30 170°; C6-C7-C10-C11 69°; C7-C10-C11-O12 71°; hydrogen bond N8-H···N14 1.99 Å; hydrogen bond O12-H···N8 2.06 Å | 4.23 |
| 4 | C1-N2-C3-C4 16°; C5-C6-C7-N8 -2°; C6-C7-N8-H30 179°; C6-C7-C10-C11 52°; C7-C10-C11-O12 178° | 10.09 |
| 5 | C1-N2-C3-C4 -165°; C5-C6-C7-N8 22°; C6-C7-N8-H30 60°; C6-C7-C10-C11 -59°; C7-C10-C11-O12 -178° | 15.44 |

CNc1ccc([C@@](N)(Cl)CCO)c(/N=C/[C@H]2C[C@@H]3CCN[C@@H]32)c1

| conformer | shape | relative energy (kJ/mol) |
| --- | --- | --- |
| 1 | C1-N2-C3-C4 -164°; C5-C6-C7-N8 5°; C6-C7-N8-H30 -174°; C6-C7-C10-C11 -174°; C7-C10-C11-O12 -64°; hydrogen bond N8-H···O12 2.09 Å | 0.00 |
| 2 | C1-N2-C3-C4 -167°; C5-C6-C7-N8 -173°; C6-C7-N8-H30 166°; C6-C7-C10-C11 60°; C7-C10-C11-O12 65°; hydrogen bond O12-H···N8 1.96 Å | 8.60 |
| 3 | C1-N2-C3-C4 16°; C5-C6-C7-N8 -131°; C6-C7-N8-H30 59°; C6-C7-C10-C11 179°; C7-C10-C11-O12 -68°; hydrogen bond N8-H···N14 2.10 Å; hydrogen bond O12-H···N8 2.02 Å | 10.20 |
| 4 | C1-N2-C3-C4 16°; C5-C6-C7-N8 -148°; C6-C7-N8-H30 -92°; C6-C7-C10-C11 55°; C7-C10-C11-O12 61°; hydrogen bond N8-H···O12 2.18 Å; hydrogen bond O12-H···N14 1.89 Å | 14.59 |

OOC/C=C/OC(F)(F)F

| conformer | shape | relative energy (kJ/mol) |
| --- | --- | --- |
| 1 | H11-O1-O2-C3 100°; O1-O2-C3-C4 -72°; O2-C3-C4-C5 111°; C4-C5-O6-C7 -176°; C5-O6-C7-F8 60° | 0.00 |
| 2 | H11-O1-O2-C3 -120°; O1-O2-C3-C4 69°; O2-C3-C4-C5 111°; C4-C5-O6-C7 -176°; C5-O6-C7-F8 60° | 3.76 |
| 3 | H11-O1-O2-C3 123°; O1-O2-C3-C4 171°; O2-C3-C4-C5 115°; C4-C5-O6-C7 -178°; C5-O6-C7-F8 60° | 3.82 |
| 4 | H11-O1-O2-C3 100°; O1-O2-C3-C4 -72°; O2-C3-C4-C5 113°; C4-C5-O6-C7 3°; C5-O6-C7-F8 179° | 4.01 |
| 5 | H11-O1-O2-C3 -117°; O1-O2-C3-C4 178°; O2-C3-C4-C5 113°; C4-C5-O6-C7 -177°; C5-O6-C7-F8 180° | 4.31 |

CC(C)c1cc2cccc(-c3ccccc3)c2[nH]1

| conformer | shape | relative energy (kJ/mol) |
| --- | --- | --- |
| 1 | C1-C2-C4-C5 -7°; C9-C10-C11-C12 -135° | 0.00 |
| 2 | C1-C2-C4-C5 119°; C9-C10-C11-C12 -134° | 0.78 |
| 3 | C1-C2-C4-C5 -124°; C9-C10-C11-C12 45° | 0.87 |
| 4 | C1-C2-C4-C5 -61°; C9-C10-C11-C12 134° | 4.27 |

C=Cc1cccc(/C=C\C#N)c1

| conformer | shape | relative energy (kJ/mol) |
| --- | --- | --- |
| 1 | C1-C2-C3-C4 170°; C6-C7-C8-C9 -169° | 0.00 |
| 2 | C1-C2-C3-C4 0°; C6-C7-C8-C9 180° | 1.27 |
| 3 | C1-C2-C3-C4 0°; C6-C7-C8-C9 -1° | 2.03 |
| 4 | C1-C2-C3-C4 -177°; C6-C7-C8-C9 2° | 2.13 |